Calculated enthalpies of homolysis of C#CCCC(F)C1CO1 (isolated molecules, 298.15 K, machine-learned potential, ±2 kJ/mol):

bond,radicals formed,enthalpy of homolysis (kJ/mol)
C-C,C#C[CH2] + [CH2]C(F)C1CO1,336.1
C-H,C#C[CH]CC(F)C1CO1 + hydrogen atom ([H]),375.4
C-C,C#CC[CH2] + F[CH]C1CO1,383.0
C-C,C#CCC[CH]F + [CH]1CO1,406.3
C-H,C#CCC[C](F)C1CO1 + hydrogen atom ([H]),407.3
C-H,C#CC[CH]C(F)C1CO1 + hydrogen atom ([H]),426.1
C-H,C#CCCC(F)[C]1CO1 + hydrogen atom ([H]),430.6
C-H,C#CCCC(F)C1[CH]O1 + hydrogen atom ([H]),435.0
C-F,C#CCC[CH]C1CO1 + fluorine atom ([F]),467.7
C-C,[C]#C + [CH2]CC(F)C1CO1,525.9
C-H,[C]#CCCC(F)C1CO1 + hydrogen atom ([H]),557.6